# Bond dissociation enthalpies, calculated (gas phase, 298.15 K, ±0.02 eV)

## CC(=O)Nc1ccc(O)nn1

bond	radicals formed	bond dissociation enthalpy (eV)
C-C	[CH3] + O=[C]Nc1ccc(O)nn1	3.871
C-N	C[C]=O + [NH]c1ccc(O)nn1	3.745
C-N	CC([NH])=O + Oc1cc[c]nn1	4.847
C-O	CC(=O)Nc1cc[c]nn1 + [OH]	5.008
C-H	[CH2]C(=O)Nc1ccc(O)nn1 + [H]	4.250
N-H	CC(=O)[N]c1ccc(O)nn1 + [H]	4.508
C-H	CC(=O)Nc1[c]cc(O)nn1 + [H]	4.914
C-H	CC(=O)Nc1c[c]c(O)nn1 + [H]	4.925
O-H	CC(=O)Nc1ccc([O])nn1 + [H]	4.113

## CC(=O)Nc1ccc(S(C)(=O)=O)nn1

bond	radicals formed	bond dissociation enthalpy (eV)
C-C	[CH3] + CS(=O)(=O)c1ccc(N[C]=O)nn1	3.911
C-N	C[C]=O + CS(=O)(=O)c1ccc([NH])nn1	3.896
C-N	CC([NH])=O + CS(=O)(=O)c1cc[c]nn1	4.914
C-S	CC(=O)Nc1cc[c]nn1 + C[S](=O)=O	3.376
C-S	CC(=O)Nc1ccc([S](=O)=O)nn1 + [CH3]	3.204
C-H	[CH2]C(=O)Nc1ccc(S(C)(=O)=O)nn1 + [H]	4.253
N-H	CC(=O)[N]c1ccc(S(C)(=O)=O)nn1 + [H]	4.682
C-H	CC(=O)Nc1[c]cc(S(C)(=O)=O)nn1 + [H]	4.912
C-H	CC(=O)Nc1c[c]c(S(C)(=O)=O)nn1 + [H]	4.978
C-H	[CH2]S(=O)(=O)c1ccc(NC(C)=O)nn1 + [H]	4.545

## CC(=O)Nc1ccc([N+](=O)[O-])nn1

bond	radicals formed	bond dissociation enthalpy (eV)
C-C	[CH3] + O=[C]Nc1ccc([N+](=O)[O-])nn1	3.925
C-N	C[C]=O + [NH]c1ccc([N+](=O)[O-])nn1	3.918
C-N	CC([NH])=O + O=[N+]([O-])c1cc[c]nn1	4.960
C-H	[CH2]C(=O)Nc1ccc([N+](=O)[O-])nn1 + [H]	4.251
N-H	CC(=O)[N]c1ccc([N+](=O)[O-])nn1 + [H]	4.724
C-H	CC(=O)Nc1[c]cc([N+](=O)[O-])nn1 + [H]	4.928
C-H	CC(=O)Nc1c[c]c([N+](=O)[O-])nn1 + [H]	4.960
C-N	CC(=O)Nc1cc[c]nn1 + O=[N+][O-]	2.875

## CC(=O)Oc1ccc(-c2ccccc2)nn1

bond	radicals formed	bond dissociation enthalpy (eV)
C-C	[CH3] + O=[C]Oc1ccc(-c2ccccc2)nn1	4.044
C-O	C[C]=O + [O]c1ccc(-c2ccccc2)nn1	3.436
C-O	CC([O])=O + [c]1ccc(-c2ccccc2)nn1	4.289
C-C	CC(=O)Oc1cc[c]nn1 + [c]1ccccc1	5.042
C-H	[CH2]C(=O)Oc1ccc(-c2ccccc2)nn1 + [H]	4.274
C-H	CC(=O)Oc1[c]cc(-c2ccccc2)nn1 + [H]	4.874
C-H	CC(=O)Oc1c[c]c(-c2ccccc2)nn1 + [H]	4.792
C-H	CC(=O)Oc1ccc(-c2[c]cccc2)nn1 + [H]	4.834
C-H	CC(=O)Oc1ccc(-c2c[c]ccc2)nn1 + [H]	4.890
C-H	CC(=O)Oc1ccc(-c2cc[c]cc2)nn1 + [H]	4.897